Calculated enthalpies of isomers (gas phase, 298.15 K, ±0.2 kcal/mol)

**C10H12N2O**

{"isomer": "CC(=O)NC/N=C/c1ccccc1", "delta_h_relative_to_the_lowest_isomer_listed_kcal_per_mol": 0.0}
{"isomer": "CC(=O)NC/N=C\\c1ccccc1", "delta_h_relative_to_the_lowest_isomer_listed_kcal_per_mol": 5.5}

**C7H13NO**

{"isomer": "N[C@H]1CCCC[C@@H]1C=O", "delta_h_relative_to_the_lowest_isomer_listed_kcal_per_mol": 0.0}
{"isomer": "N[C@H]1CCCC[C@H]1C=O", "delta_h_relative_to_the_lowest_isomer_listed_kcal_per_mol": 2.4}